# Electron affinities of radicals, calculated (isolated molecules, 298.15 K, machine-learned potential, ±0.5 kcal/mol)

| radical | anion | electron affinity (kcal/mol) |
| --- | --- | --- |
| CCC1CCN(C([NH])=O)C(=O)C1 | CCC1CCN(C([NH-])=O)C(=O)C1 | 65.5 |
| CCC1[CH]C(=O)N(C(N)=O)CC1 | CCC1[CH-]C(=O)N(C(N)=O)CC1 | 48.4 |